Reaction enthalpies from bond strengths (calculated, isolated molecules, 298.15 K, bond dissociation enthalpies in kcal/mol, from a machine-learned potential, ±0.5 kcal/mol)

OCCCC(Br)CO + BrBr -> OCCCBr + OCC(Br)Br; broken C-C in OCCCC(Br)CO 91.7, Br-Br in BrBr 46.0; formed C-Br in OCCCBr 72.1, C-Br in OCC(Br)Br 67.4; ΔH 137.7 - 139.5 = -1.8 kcal/mol

CCCNC(=O)CC(=O)OO + S -> CCCS + NC(=O)CC(=O)OO; broken C-N in CCCNC(=O)CC(=O)OO 99.4, S-H in S 90.9; formed C-S in CCCS 74.7, N-H in NC(=O)CC(=O)OO 114.9; ΔH 190.3 - 189.6 = 0.7 kcal/mol

CC(C)(C)CP + S -> CS + CC(C)CP; broken C-C in CC(C)(C)CP 84.5, S-H in S 90.9; formed C-S in CS 74.4, C-H in CC(C)CP 94.3; ΔH 175.4 - 168.7 = 6.7 kcal/mol